Vibrations of N#C[C@@H]1C[C@H](C#Cc2ccon2)S[C@H]2N[C@@H]12, C11H9N3OS (computed, isolated molecules, harmonic)

Frequencies (harmonic, cm-1): 22, 40, 65, 86, 121, 141, 158, 161, 261, 290, 339, 352, 398, 432, 442, 482, 493, 530, 555, 589, 606, 666, 700, 712, 766, 811, 820, 861, 900, 907, 918, 931, 933, 950, 950, 996, 1046, 1072, 1077, 1110, 1150, 1153, 1166, 1173, 1234, 1246, 1272, 1290, 1314, 1329, 1346, 1367, 1388, 1423, 1456, 1479, 1488, 1590, 2291, 2312, 3048, 3062, 3072, 3122, 3148, 3166, 3271, 3290, 3518
Zero-point energy: 5.012 eV
Entropy at 298.15 K (vibrations below 60 cm^-1 counted as 60): 494.2 J/(mol K)
Rotational constants (GHz): 0.948, 0.281, 0.246